Reaction enthalpies from bond strengths, computed (isolated molecules, 298.15 K, bond dissociation enthalpies in kcal/mol, ±0.5 kcal/mol):

N#CCSCC(N)=O + CCl -> CSCC#N + NC(=O)CCl
Broken: S-C in N#CCSCC(N)=O 72.5, C-Cl in CCl 83.6
Formed: S-C in CSCC#N 76.2, C-Cl in NC(=O)CCl 80.2
ΔH = 156.1 - 156.4 = -0.3 kcal/mol